Conformers (computed, gas phase, atoms numbered as in the SMILES, hydrogens last, from a machine-learned potential, ±0.1 kcal/mol):

C=Cc1cc(C(C)C)oc1Br:

conformer: shape, relative energy (kcal/mol)
1: C1-C2-C3-C4 0°; C4-C5-C6-C7 118°, 0.00
2: C1-C2-C3-C4 1°; C4-C5-C6-C7 61°, 1.31
3: C1-C2-C3-C4 170°; C4-C5-C6-C7 117°, 2.05

OC[C@@H]1CO[C@@H]2CNCC[C@H]12:

1: H12-O1-C2-C3 177°; O1-C2-C3-C4 -63°; O5 on C6 axial; C3 on C11 equatorial, 0.00
2: H12-O1-C2-C3 -64°; O1-C2-C3-C4 -177°; O5 on C6 axial; C3 on C11 equatorial, 0.00
3: H12-O1-C2-C3 72°; O1-C2-C3-C4 -66°; O5 on C6 axial; C3 on C11 equatorial, 0.69
4: H12-O1-C2-C3 178°; O1-C2-C3-C4 179°; O5 on C6 axial; C3 on C11 equatorial, 1.26
5: H12-O1-C2-C3 -177°; O1-C2-C3-C4 51°; O5 on C6 axial; C3 on C11 equatorial, 1.69

OC[C@@H]1CO[C@H]2CNCC[C@@H]12:

1: H12-O1-C2-C3 66°; O1-C2-C3-C4 178°; O5 on C6 axial; C3 on C11 equatorial, 0.00
2: H12-O1-C2-C3 176°; O1-C2-C3-C4 -62°; O5 on C6 axial; C3 on C11 equatorial, 0.05
3: H12-O1-C2-C3 -65°; O1-C2-C3-C4 -59°; O5 on C6 axial; C3 on C11 equatorial, 0.25
4: H12-O1-C2-C3 -63°; O1-C2-C3-C4 -174°; O5 on C6 axial; C3 on C11 equatorial, 0.35
5: H12-O1-C2-C3 -180°; O1-C2-C3-C4 -64°, 4.73

OC[C@@H]1CO[C@H]2CNCC[C@H]12:

1: H12-O1-C2-C3 177°; O1-C2-C3-C4 -63°; O5 on C6 equatorial; C3 on C11 equatorial, 0.00
2: H12-O1-C2-C3 -173°; O1-C2-C3-C4 57°; O5 on C6 equatorial; C3 on C11 equatorial, 0.10
3: H12-O1-C2-C3 67°; O1-C2-C3-C4 -67°; O5 on C6 equatorial; C3 on C11 equatorial, 0.54
4: H12-O1-C2-C3 177°; O1-C2-C3-C4 -62°, 5.69
5: H12-O1-C2-C3 -172°; O1-C2-C3-C4 59°, 5.71

O=C[C@@H](/C=C/c1cccs1)c1ccncc1:

1: O1-C2-C3-C4 2°; C2-C3-C4-C5 137°; C4-C5-C6-C7 178°; C2-C3-C11-C12 -53°, 0.00
2: O1-C2-C3-C4 113°; C2-C3-C4-C5 -23°; C4-C5-C6-C7 178°; C2-C3-C11-C12 97°, 0.24
3: O1-C2-C3-C4 -11°; C2-C3-C4-C5 -124°; C4-C5-C6-C7 -179°; C2-C3-C11-C12 128°, 0.41
4: O1-C2-C3-C4 100°; C2-C3-C4-C5 129°; C4-C5-C6-C7 -177°; C2-C3-C11-C12 -56°, 0.54
5: O1-C2-C3-C4 1°; C2-C3-C4-C5 136°; C4-C5-C6-C7 11°; C2-C3-C11-C12 -55°, 1.03

CCOC1CCNCC1:

1: C1-C2-O3-C4 176°; C2-O3-C4-C5 -165°; O3 on C4 equatorial, 0.00
2: C1-C2-O3-C4 -84°; C2-O3-C4-C5 -83°; O3 on C4 equatorial, 1.22
3: C1-C2-O3-C4 -175°; C2-O3-C4-C5 69°; O3 on C4 equatorial, 1.96
4: C1-C2-O3-C4 -70°; C2-O3-C4-C5 -36°; O3 on C4 equatorial, 4.35
5: C1-C2-O3-C4 178°; C2-O3-C4-C5 -170°, 6.28